Enthalpies of homolysis (calculated, isolated molecules, 298.15 K, some bonds left out, from a machine-learned potential, ±0.02 eV):

O=C(NCF)NCCO:

bond	radicals formed	enthalpy of homolysis (eV)
C-C	[CH2]NC(=O)NCF + [CH2]O	3.607
C-H	O=C(NCF)NC[CH]O + [H]	3.999
C-H	O=C(N[CH]CO)NCF + [H]	4.078
C-N	[NH]C(=O)NCF + [CH2]CO	4.101
C-N	O=[C]NCCO + [NH]CF	4.116
C-N	O=[C]NCF + [NH]CCO	4.164
C-O	[CH2]CNC(=O)NCF + [OH]	4.194
C-N	[NH]C(=O)NCCO + [CH2]F	4.229
C-H	O=C(N[CH]F)NCCO + [H]	4.349
N-H	O=C([N]CF)NCCO + [H]	4.547
N-H	O=C([N]CCO)NCF + [H]	4.557
O-H	[O]CCNC(=O)NCF + [H]	4.639
C-F	[CH2]NC(=O)NCCO + [F]	4.790

NC1COC1(O)OCF:

bond	radicals formed	enthalpy of homolysis (eV)
C-N	[NH2] + OC1(OCF)[CH]CO1	4.028
C-O	NC1CO[C]1O + [O]CF	4.070
C-H	NC1[CH]OC1(O)OCF + [H]	4.235
C-H	N[C]1COC1(O)OCF + [H]	4.245
N-H	[NH]C1COC1(O)OCF + [H]	4.413
C-H	NC1COC1(O)O[CH]F + [H]	4.413
C-O	NC1CO[C]1OCF + [OH]	4.623
C-F	[CH2]OC1(O)OCC1N + [F]	5.039